Reaction enthalpies from bond strengths (computed, gas phase, 298.15 K, bond dissociation enthalpies in kJ/mol, machine-learned potential, ±2 kJ/mol)

CC(O[N+](=O)[O-])c1cccs1 + hydrogen chloride, Cl -> CC(O[N+](=O)[O-])c1cc(Cl)cs1 + hydrogen, [H][H]
Broken: C-H in CC(O[N+](=O)[O-])c1cccs1 484.9, Cl-H in hydrogen chloride, Cl 431.1
Formed: C-Cl in CC(O[N+](=O)[O-])c1cc(Cl)cs1 409.5, H-H in hydrogen, [H][H] 435.4
ΔH = 916.0 - 844.9 = 71.1 kJ/mol